# Calculated conformers (gas phase, atoms numbered as in the SMILES, hydrogens last, from a machine-learned potential, ±0.004 eV)

## CP(C)[C@@]1(C(F)F)CNC[C@@H]2C[C@@H]21

conformer: shape, ΔE (eV)
1: C1-P2-C4-C5 173°; P2-C4-C5-F6 55°, 0.000
2: C1-P2-C4-C5 -65°; P2-C4-C5-F6 52°, 0.019
3: C1-P2-C4-C5 168°; P2-C4-C5-F6 161°, 0.037
4: C1-P2-C4-C5 -68°; P2-C4-C5-F6 52°, 0.048
5: C1-P2-C4-C5 57°; P2-C4-C5-F6 43°, 0.056

## CP(C)[C@@]1(C(F)F)CNC[C@@H]2C[C@H]21

1: C1-P2-C4-C5 -64°; P2-C4-C5-F6 52°, 0.000
2: C1-P2-C4-C5 -66°; P2-C4-C5-F6 179°, 0.039
3: C1-P2-C4-C5 71°; P2-C4-C5-F6 47°, 0.140
4: C1-P2-C4-C5 177°; P2-C4-C5-F6 -179°, 0.175
5: C1-P2-C4-C5 -174°; P2-C4-C5-F6 -65°, 0.250

## CN(C)COc1cccc(C(F)(F)F)c1

1: C1-N2-C4-O5 -65°; N2-C4-O5-C6 179°; C4-O5-C6-C7 -180°; C9-C10-C11-F12 -92°, 0.000
2: C1-N2-C4-O5 64°; N2-C4-O5-C6 180°; C4-O5-C6-C7 0°; C9-C10-C11-F12 28°, 0.010
3: C1-N2-C4-O5 172°; N2-C4-O5-C6 -75°; C4-O5-C6-C7 -170°; C9-C10-C11-F12 -12°, 0.047
4: C1-N2-C4-O5 64°; N2-C4-O5-C6 76°; C4-O5-C6-C7 -12°; C9-C10-C11-F12 29°, 0.065
5: C1-N2-C4-O5 -68°; N2-C4-O5-C6 90°; C4-O5-C6-C7 31°; C9-C10-C11-F12 38°, 0.089